Computed bonds broken and formed (gas phase, 298.15 K, bond dissociation enthalpies in kJ/mol, machine-learned potential, ±1.9 kJ/mol):

O=C(C=CO)CO + N (ammonia) → NO (hydroxylamine) + C=CC(=O)CO; broken O-C in O=C(C=CO)CO 499.0, N-H in N (ammonia) 448.6; formed O-N in NO (hydroxylamine) 265.9, C-H in C=CC(=O)CO 463.6; ΔH 947.6 - 729.5 = 218.1 kJ/mol